Tautomeric equilibria (calculated, isolated molecules, 298.15 K, ±1.9 kJ/mol):

tautomer A: tautomer B, ΔH (A to B) (kJ/mol), ΔG (A to B) (kJ/mol)
- CC(C)c1cocc1S: CC(C)C1=COCC1=S, 12.9, 14.0
- CC(C)(C)C(C)(C)CC(=O)O: CC(C)(C)C(C)(C)C=C(O)O, 109.6, 105.9
- CC(C)CCCCC(N)=O: CC(C)CCCC=C(N)O, 99.7, 98.7
- CC(C)CCCCC(N)=O: CC(C)CCCCC(=N)O, 48.5, 48.6